Electron affinities of radicals (calculated, isolated molecules, 298.15 K, from a machine-learned potential, ±0.5 kcal/mol)

| radical | anion | electron affinity (kcal/mol) |
| --- | --- | --- |
| [CH2]C(=O)Oc1nccc(C(C)(C)C)n1 | [CH2-]C(=O)Oc1nccc(C(C)(C)C)n1 | 52.1 |
| CC#CCC(Cl)C[O] | CC#CCC(Cl)C[O-] | 56.3 |